Calculated acidities (gas phase, 298.15 K, ±2 kJ/mol)

OCCC1CN1:

ion formed	atom	deprotonation enthalpy (kJ/mol)
[O-]CCC1CN1	O	1543
OCCC1C[N-]1	N	1566

COC(=O)CSCC#N:

ion formed	atom	deprotonation enthalpy (kJ/mol)
COC(=O)[CH-]SCC#N	C	1456
COC(=O)CS[CH-]C#N	C	1468

NC(=O)C1CCCC1O:

ion formed	atom	deprotonation enthalpy (kJ/mol)
[NH-]C(=O)C1CCCC1O	N	1463
NC(=O)C1CCCC1[O-]	O	1483
NC(=O)[C-]1CCCC1O	C	1530